Computed bonds broken and formed (gas phase, 298.15 K, bond dissociation enthalpies in kcal/mol, ±0.6 kcal/mol)

Cc1ccc(C=CC(C)(C)C)cc1 + S (hydrogen sulfide) -> Cc1ccc(C(S)=CC(C)(C)C)cc1 + [H][H] (hydrogen); broken C-H in Cc1ccc(C=CC(C)(C)C)cc1 102.4, S-H in S (hydrogen sulfide) 90.9; formed C-S in Cc1ccc(C(S)=CC(C)(C)C)cc1 74.4, H-H in [H][H] (hydrogen) 104.1; ΔH 193.3 - 178.5 = 14.8 kcal/mol

Cc1ccc(C=CC2CC2)cc1 + C (methane) -> CC=Cc1ccc(C)cc1 + C1CC1 (cyclopropane); broken C-C in Cc1ccc(C=CC2CC2)cc1 110.0, C-H in C (methane) 104.7; formed C-C in CC=Cc1ccc(C)cc1 101.4, C-H in C1CC1 (cyclopropane) 108.7; ΔH 214.7 - 210.1 = 4.6 kcal/mol